**Geometry, calculated (gas phase, Å, at the energy minimum)**

**CCOc1cc(NC)cc(N(C)c2cccnc2)n1, C14H18N4O**

Rotational constants (GHz): 0.544, 0.224, 0.168

37
CCOc1cc(NC)cc(N(C)c2cccnc2)n1
H 0.7419 1.6547 2.4237
H -3.1028 0.8966 2.7505
C 0.7324 -0.3802 -2.2291
N 0.6448 1.0175 -0.2651
H 1.1862 -0.5416 -3.1926
H -1.5642 -1.5248 -0.0144
C -0.2478 -1.2143 -1.6956
C -0.4012 -2.5189 -3.7678
N -0.8233 0.5939 1.4636
C -1.4791 -2.4537 3.4706
H 0.6671 -2.6588 -3.9257
H -3.1921 -2.6932 4.7510
H 3.8868 4.2279 -1.4779
H -1.0594 -3.4204 3.7082
N -0.6822 -2.3360 -2.3616
H -1.5662 -2.6918 -2.0451
H 3.1190 3.6957 -2.9787
C -0.3058 0.2088 0.2351
H -0.7313 -1.6729 -4.3771
O 2.0678 1.5096 -1.9986
C -0.8360 -1.5947 2.5916
H 2.8762 2.2880 -0.2658
H -0.9086 -3.4169 -4.1089
C -1.4201 -0.3603 2.3193
C 1.1221 0.7124 -1.4599
C -0.2904 1.7946 2.0935
H -0.9107 2.0290 2.9542
C -0.7839 -0.9092 -0.4375
N -3.2412 -0.8635 3.8151
H 0.0956 -1.8694 2.1166
H 4.3781 2.7066 -2.2327
C 2.4836 2.6346 -1.2216
C -2.6240 -0.0536 2.9552
H 1.6220 3.2690 -1.0139
C 3.5310 3.3588 -2.0295
C -2.6704 -2.0457 4.0588
H -0.3138 2.6224 1.3922

**C=C(C)CC(=O)O/N=C/N, C6H10N2O2**

Rotational constants (GHz): 2.753, 0.620, 0.563

20
C=C(C)CC(=O)O/N=C/N
H -0.5315 -4.7869 1.3995
O 0.1945 -0.6754 1.1128
H -0.4535 1.6142 1.3129
H -1.1634 -2.5174 1.5405
C -0.1259 -2.8090 1.4173
O 2.0430 0.0284 -0.0038
N 0.7951 -1.9680 1.1382
H 1.0263 2.3433 0.6488
C 0.2633 1.5798 0.4965
C -1.7639 1.7874 -0.9058
C 0.9775 0.2474 0.4944
H -2.3784 1.6214 -0.0318
C -0.4326 1.8022 -0.8256
H 1.0559 2.9283 -1.8683
H -0.1345 2.1478 -2.9208
H 1.1107 -4.3946 1.3584
H 1.1490 1.2023 -2.1418
H -2.2668 1.9426 -1.8502
C 0.4523 2.0306 -2.0128
N 0.1828 -4.1244 1.6416

**OB(O)NC[C@@H]1CCCCOC1, C7H16BNO3**

Rotational constants (GHz): 1.641, 0.595, 0.524

28
OB(O)NC[C@@H]1CCCCOC1
H 0.3949 0.1705 -2.2706
H -2.0464 1.7029 -1.9018
H 0.2003 -2.1427 -1.9632
N -1.6227 1.4946 -1.0161
H -0.8717 -2.5133 0.1130
H 1.0189 1.8101 -0.6602
C 0.5407 -1.6815 1.5060
H 2.4923 -0.8995 0.9412
H -1.8214 -0.5424 -1.4114
H -2.2966 4.2678 0.4217
O -1.1089 2.3632 1.2281
C 0.2753 -0.1270 -1.2228
O 1.1211 0.6401 0.9656
C 0.2048 -2.3434 0.1557
H 0.6588 -3.3348 0.1222
C 1.5982 -0.5917 1.4934
B -1.6865 2.4877 -0.0067
H -1.3248 -0.1408 0.2139
H -0.3559 -1.2406 1.9452
H 1.7249 -1.7047 -1.2403
H 0.8708 -2.4502 2.2078
C 1.2309 0.7642 -0.4451
H 2.2627 0.5534 -0.7467
H 1.8971 -0.3708 2.5172
H -0.4417 1.6682 1.3037
O -2.3751 3.6419 -0.2986
C 0.6427 -1.6106 -1.1179
C -1.1826 0.1293 -0.8333

**COC#CCOC, C5H8O2**

Rotational constants (GHz): 7.472, 1.052, 1.003

15
COC#CCOC
H -1.0679 2.1470 2.0571
H -2.6846 2.7582 1.6117
C -1.1039 0.4363 0.1341
H 1.5745 0.3784 -1.4836
O -1.8832 1.4712 0.2713
H 0.4400 -2.3415 0.6440
H 1.8177 -1.1274 -2.3985
C 2.1133 -0.5716 -1.5029
O 1.8628 -1.3267 -0.3371
H 0.1711 -2.2258 -1.0983
H 3.1816 -0.3824 -1.5342
H -2.4959 1.0904 2.2176
C -0.3877 -0.5225 -0.0077
C -2.0379 1.8890 1.6381
C 0.5001 -1.6725 -0.2115

**CC(C)(C)[C@@H]1CC[C@@H](S)C1, C9H18S**

Rotational constants (GHz): 2.251, 0.609, 0.552

28
CC(C)(C)[C@@H]1CC[C@@H](S)C1
H 1.1749 -0.0581 -1.5020
H -0.3462 2.4494 2.3048
H 0.2335 1.8168 -1.3195
C -1.1069 -1.5487 -1.2239
C 1.1112 -0.8604 -0.7645
C -0.3062 1.9324 -0.3796
H -1.4762 1.1381 1.9758
H -1.3475 1.6571 -0.5499
H -1.9384 -0.2369 0.3091
H 0.6782 -0.8963 1.3418
H 2.3531 1.3834 -0.0021
S -2.3916 -2.8106 -1.4172
H 1.8419 2.5888 1.1779
H -1.3610 -1.7840 0.8975
C 0.3239 1.1073 0.7425
H -1.2960 -0.7520 -1.9455
C -1.1478 -0.9760 0.1948
C 0.3310 -2.0284 -1.3635
H 0.4642 -2.9331 -0.7666
C 0.2728 -0.4063 0.4523
C -0.4185 1.3916 2.0483
C 1.7822 1.5319 0.9145
H 0.6070 -2.2564 -2.3926
H 2.1303 -1.1264 -0.4888
H 2.2616 0.9586 1.7101
H -0.2841 2.9912 -0.1180
H 0.0117 0.8153 2.8692
H -2.1571 -3.0883 -2.7048

**CC(C)(C)[C@@H]1CC[C@H](S)C1, C9H18S**

Rotational constants (GHz): 1.960, 0.695, 0.645

28
CC(C)(C)[C@@H]1CC[C@H](S)C1
S 1.4662 -0.6108 2.9445
H -0.2652 2.1191 -1.9965
H 1.9530 1.3479 0.0432
H -1.3719 1.1052 1.4665
H -1.2492 -0.1441 -2.6642
C -1.8153 -0.1290 -1.7311
C -1.8695 0.5866 0.6475
C 0.3505 -1.5168 -0.0555
C 2.0832 -0.4726 1.2346
C 0.3376 -0.0405 -0.4704
H -2.0206 -1.1594 -1.4411
H 0.0670 -2.1855 -0.8664
H 2.2421 -1.6349 3.3196
C -0.8537 2.0660 -1.0784
H 0.8207 0.0139 -1.4530
H -0.3413 2.6500 -0.3135
H -2.8264 1.0823 0.4775
H -0.3269 -1.6892 0.7822
H -1.8188 2.5380 -1.2682
C 1.7867 -1.7256 0.4073
H 0.7228 1.2338 1.2776
C 1.2804 0.6523 0.5431
H -2.7708 0.3611 -1.9241
H 3.1452 -0.2460 1.2823
C -1.0452 0.6140 -0.6393
H -2.0786 -0.4321 0.9717
H 2.4529 -1.7359 -0.4603
H 1.9447 -2.6478 0.9642